Relaxed molecules: calculated positions (Å); atoms in the order of the SMILES, hydrogens last

atom,x (Å),y (Å),z (Å)
F1,-0.328,1.036,2.922
C2,-1.205,1.356,1.929
F3,-0.686,2.442,1.287
C4,-1.364,0.217,0.971
C5,-1.778,-1.160,1.533
C6,-0.831,-1.804,0.497
C7,-0.100,-0.446,0.370
C8,0.381,-0.005,-0.982
C9,1.602,-0.728,-1.601
C10,2.060,0.634,-2.170
C11,1.168,1.321,-1.114
H12,-2.136,1.664,2.404
H13,-2.041,0.537,0.176
H14,-2.832,-1.422,1.499
H15,-1.402,-1.291,2.546
H16,-1.360,-2.041,-0.427
H17,-0.251,-2.669,0.808
H18,0.715,-0.394,1.096
H19,-0.450,-0.016,-1.693
H20,1.417,-1.543,-2.297
H21,2.278,-1.073,-0.817
H22,3.125,0.857,-2.160
H23,1.674,0.790,-3.176
H24,1.721,1.524,-0.198
H25,0.620,2.216,-1.399

Bonds of each atom but hydrogen, with their lengths:
F1: C2 1.363
C2: F1 1.363, F3 1.364, C4 1.497, H12 1.090
F3: C2 1.364
C4: C2 1.497, C5 1.544, C7 1.549, H13 1.092
C5: C4 1.544, C6 1.544, H14 1.087, H15 1.088
C6: C5 1.544, C7 1.547, H16 1.091, H17 1.087
C7: C4 1.549, C6 1.547, C8 1.501, H18 1.093
C8: C7 1.501, C9 1.548, C11 1.548, H19 1.094
C9: C8 1.548, C10 1.545, H20 1.088, H21 1.091
C10: C9 1.545, C11 1.544, H22 1.088, H23 1.089
C11: C8 1.548, C10 1.544, H24 1.089, H25 1.087

SMILES: FC(F)[C@@H]1CC[C@H]1C1CCC1

atom,x (Å),y (Å),z (Å)
C1,-0.604,-0.831,-2.783
C2,-1.027,-1.086,-1.358
O3,-1.670,-2.066,-1.035
N4,-0.632,-0.131,-0.464
C5,-1.045,-0.183,0.890
N6,-1.591,1.008,1.551
C7,-0.274,0.507,1.951
S8,1.140,1.533,1.523
C9,2.276,0.177,1.216
O10,0.809,2.154,0.207
H11,0.122,-0.026,-2.872
H12,-1.490,-0.576,-3.363
H13,-0.191,-1.749,-3.193
H14,-0.116,0.686,-0.762
H15,-1.557,-1.107,1.115
H16,-1.452,1.807,0.932
H17,-0.195,0.107,2.956
H18,1.874,-0.454,0.427
H19,3.227,0.614,0.923
H20,2.394,-0.386,2.140

Bonds of each atom but hydrogen, with their lengths:
C1: C2 1.508, H11 1.088, H12 1.089, H13 1.087
C2: C1 1.508, O3 1.216, N4 1.366
O3: C2 1.216
N4: C2 1.366, C5 1.417, H14 1.011
C5: N4 1.417, N6 1.467, C7 1.482, H15 1.080
N6: C5 1.467, C7 1.465, H16 1.020
C7: C5 1.482, N6 1.465, S8 1.799, H17 1.085
S8: C7 1.799, C9 1.795, O10 1.492
C9: S8 1.795, H18 1.087, H19 1.087, H20 1.088
O10: S8 1.492

Double bonds: C2=O3, S8=O10

SMILES: CC(=O)N[C@@H]1N[C@@H]1[S@@](C)=O

atom,x (Å),y (Å),z (Å)
Br1,-0.936,-4.819,0.563
C2,-0.573,-2.978,0.353
C3,0.416,-2.383,1.121
C4,0.678,-1.029,0.964
C5,-0.043,-0.265,0.044
C6,0.230,1.154,-0.126
C7,-0.291,2.116,-0.940
C8,0.405,3.327,-0.633
C9,1.292,3.012,0.340
O10,1.202,1.695,0.663
C11,-1.036,-0.888,-0.719
C12,-1.305,-2.240,-0.570
H13,0.975,-2.970,1.835
H14,1.447,-0.559,1.560
H15,-1.069,1.983,-1.669
H16,0.263,4.295,-1.077
H17,2.025,3.578,0.885
H18,-1.606,-0.313,-1.435
H19,-2.074,-2.716,-1.160

Bonds of each atom but hydrogen, with their lengths:
Br1: C2 1.888
C2: Br1 1.888, C3 1.386, C12 1.390
C3: C2 1.386, C4 1.388, H13 1.080
C4: C3 1.388, C5 1.396, H14 1.080
C5: C4 1.396, C6 1.455, C11 1.399
C6: C5 1.455, C7 1.364, O10 1.364
C7: C6 1.364, C8 1.430, H15 1.074
C8: C7 1.430, C9 1.354, H16 1.074
C9: C8 1.354, O10 1.359, H17 1.075
O10: C6 1.364, C9 1.359
C11: C5 1.399, C12 1.387, H18 1.081
C12: C2 1.390, C11 1.387, H19 1.080

Aromatic bonds: C2:C3, C2:C12, C3:C4, C4:C5, C5:C11, C6:C7, C6:O10, C7:C8, C8:C9, C9:O10, C11:C12

SMILES: Brc1ccc(-c2ccco2)cc1

atom,x (Å),y (Å),z (Å)
O1,-3.224,-0.247,1.392
C2,-2.342,-0.444,0.604
O3,-2.563,-0.503,-0.710
C4,-0.909,-0.711,1.062
C5,0.179,-0.115,0.220
C6,1.248,0.580,0.770
C7,2.215,1.051,-0.103
N8,2.146,0.866,-1.424
C9,1.079,0.202,-1.854
N10,0.099,-0.302,-1.104
H11,-1.705,-0.589,-1.173
H12,-0.788,-1.798,1.053
H13,-0.832,-0.378,2.093
H14,1.323,0.743,1.835
H15,3.076,1.596,0.262
H16,0.995,0.049,-2.921

Bonds of each atom but hydrogen, with their lengths:
O1: C2 1.199
C2: O1 1.199, O3 1.334, C4 1.528
O3: C2 1.334, H11 0.979
C4: C2 1.528, C5 1.499, H12 1.094, H13 1.086
C5: C4 1.499, C6 1.389, N10 1.340
C6: C5 1.389, C7 1.385, H14 1.080
C7: C6 1.385, N8 1.336, H15 1.082
N8: C7 1.336, C9 1.328
C9: N8 1.328, N10 1.333, H16 1.081
N10: C5 1.340, C9 1.333

Double bond: O1=C2
Aromatic bonds: C5:C6, C5:N10, C6:C7, C7:N8, N8:C9, C9:N10

SMILES: O=C(O)Cc1ccncn1

atom,x (Å),y (Å),z (Å)
C1,-2.691,2.807,-0.288
O2,-1.455,2.346,0.209
C3,-1.600,1.753,1.474
C4,-0.245,1.194,1.868
Cl5,-0.388,0.633,3.573
C6,0.231,0.093,0.970
C7,1.329,0.297,0.150
C8,1.768,-0.690,-0.734
C9,1.092,-1.903,-0.791
O10,1.430,-2.936,-1.606
C11,2.564,-2.752,-2.431
C12,-0.016,-2.120,0.034
C13,-0.438,-1.132,0.902
H14,-3.390,1.977,-0.427
H15,-2.499,3.280,-1.247
H16,-3.142,3.538,0.391
H17,-1.928,2.489,2.215
H18,-2.338,0.942,1.445
H19,0.483,2.002,1.881
H20,1.856,1.241,0.187
H21,2.626,-0.498,-1.359
H22,3.459,-2.567,-1.834
H23,2.415,-1.926,-3.129
H24,2.684,-3.677,-2.984
H25,-0.521,-3.073,-0.020
H26,-1.285,-1.318,1.550

Bonds of each atom but hydrogen, with their lengths:
C1: O2 1.410, H14 1.094, H15 1.086, H16 1.095
O2: C1 1.410, C3 1.405
C3: O2 1.405, C4 1.518, H17 1.095, H18 1.097
C4: C3 1.518, Cl5 1.801, C6 1.498, H19 1.088
Cl5: C4 1.801
C6: C4 1.498, C7 1.386, C13 1.397
C7: C6 1.386, C8 1.396, H20 1.082
C8: C7 1.396, C9 1.390, H21 1.079
C9: C8 1.390, O10 1.359, C12 1.398
O10: C9 1.359, C11 1.414
C11: O10 1.414, H22 1.092, H23 1.092, H24 1.084
C12: C9 1.398, C13 1.381, H25 1.080
C13: C6 1.397, C12 1.381, H26 1.083

Aromatic bonds: C6:C7, C6:C13, C7:C8, C8:C9, C9:C12, C12:C13

SMILES: COC[C@@H](Cl)c1ccc(OC)cc1

atom,x (Å),y (Å),z (Å)
C1,-2.038,0.301,-0.491
C2,-0.663,0.955,-0.449
C3,-0.743,2.369,0.116
C4,0.298,0.125,0.362
C5,1.758,0.177,0.096
C6,0.973,-1.060,-0.291
C7,1.173,-2.259,0.541
O8,1.419,-2.259,1.722
O9,1.042,-3.400,-0.171
H10,-1.984,-0.706,-0.902
H11,-2.455,0.232,0.515
H12,-2.730,0.883,-1.100
H13,-0.272,1.012,-1.471
H14,0.239,2.842,0.130
H15,-1.416,2.989,-0.474
H16,-1.119,2.345,1.141
H17,0.020,-0.044,1.397
H18,2.432,0.064,0.931
H19,2.102,0.795,-0.720
H20,0.780,-1.237,-1.338
H21,1.184,-4.120,0.455

Bonds of each atom but hydrogen, with their lengths:
C1: C2 1.523, H10 1.089, H11 1.091, H12 1.090
C2: C1 1.523, C3 1.525, C4 1.507, H13 1.096
C3: C2 1.525, H14 1.090, H15 1.089, H16 1.092
C4: C2 1.507, C5 1.485, C6 1.512, H17 1.085
C5: C4 1.485, C6 1.515, H18 1.079, H19 1.080
C6: C4 1.512, C5 1.515, C7 1.473, H20 1.079
C7: C6 1.473, O8 1.206, O9 1.351
O8: C7 1.206
O9: C7 1.351, H21 0.965

Double bond: C7=O8

SMILES: CC(C)[C@@H]1C[C@H]1C(=O)O